# Proton affinities (calculated, gas phase, 298.15 K, from a machine-learned potential, ±0.5 kcal/mol)

## COC(=O)CCC(=O)C1CO1

| ion formed | atom | proton affinity (kcal/mol) |
| --- | --- | --- |
| COC(=[OH+])CCC(=O)C1CO1 | O | 211.0 |
| COC(=O)CCC(=O)C1C[OH+]1 | O | 199.0 |

## COC(=O)CCC(=O)CO

| ion formed | atom | proton affinity (kcal/mol) |
| --- | --- | --- |
| COC(=[OH+])CCC(=O)CO | O | 210.2 |

## COC(=O)CCC(=O)Oc1ccccc1

| ion formed | atom | proton affinity (kcal/mol) |
| --- | --- | --- |
| COC(=O)CCC(=[OH+])Oc1ccccc1 | O | 214.8 |

## COC(=O)CCC(=O)S(C)(=O)=O

| ion formed | atom | proton affinity (kcal/mol) |
| --- | --- | --- |
| COC(=[OH+])CCC(=O)S(C)(=O)=O | O | 207.0 |

## COCC(=O)CCC(=O)CC#N

| ion formed | atom | proton affinity (kcal/mol) |
| --- | --- | --- |
| COCC(=[OH+])CCC(=O)CC#N | O | 205.4 |
| C[OH+]CC(=O)CCC(=O)CC#N | O | 201.2 |
| COCC(=O)CCC(=O)CC#[NH+] | N | 196.0 |